## Electron affinities of radicals (calculated, isolated molecules, 298.15 K, from a machine-learned potential, ±0.02 eV)

| radical | anion | electron affinity (eV) |
| --- | --- | --- |
| C=CC([N]C=CP(C)C)C(=C)C | C=CC([N-]C=CP(C)C)C(=C)C | 1.820 |
| C=C[C](NC=CS(C)=O)C(N)=O | C=C[C-](NC=CS(C)=O)C(N)=O | 1.892 |
| C=CC([N]C=CP(C)C)c1ccc(N)cc1 | C=CC([N-]C=CP(C)C)c1ccc(N)cc1 | 1.904 |
| C=CC(NC=CP(C)C)c1ccc([NH])cc1 | C=CC(NC=CP(C)C)c1ccc([NH-])cc1 | 2.009 |
| [CH2]S(=O)(=O)C=CNC(C=C)B(O)O | C=CC(NC=CS([CH2-])(=O)=O)B(O)O | 2.380 |
| [CH2]S(=O)C=CNC(C=C)C(N)=O | C=CC(NC=CS([CH2-])=O)C(N)=O | 2.482 |
| C=CC([N]C=CS(C)=O)C(N)=O | C=CC([N-]C=CS(C)=O)C(N)=O | 2.615 |
| C=CC([N]C=CS(C)(=O)=O)B(O)O | C=CC([N-]C=CS(C)(=O)=O)B(O)O | 3.003 |
| C=CC(NC=CS(C)=O)C([NH])=O | C=CC(NC=CS(C)=O)C([NH-])=O | 3.594 |
| C=CC(NC=CS(C)(=O)=O)B([O])O | C=CC(NC=CS(C)(=O)=O)B([O-])O | 4.063 |